Enthalpies of isomers, calculated (isolated molecules, 298.15 K)

C4H4F3NO5 (±0.6 kcal/mol):

isomer	ΔH relative to the lowest isomer listed (kcal/mol)
O=C(COC(F)(F)F)[C@H](O)[N+](=O)[O-]	102.7
O=C(O)N[C@H](OC(F)(F)F)C(=O)O	0.0

C3H5BrN2O2 (±0.18 kcal/mol):

isomer	ΔH relative to the lowest isomer listed (kcal/mol)
N[C@]1([N+](=O)[O-])C[C@@H]1Br	0.0
N[C@]1([N+](=O)[O-])C[C@H]1Br	1.8

C12H15N3O2 (±0.3 kcal/mol):

isomer	ΔH relative to the lowest isomer listed (kcal/mol)
O=C(N/C=C\c1cncnc1)[C@H]1CCCOC1	0.6
O=C(N/C=C/c1cncnc1)[C@H]1CCCOC1	0.0

C8H14FN (±0.2 kcal/mol):

isomer	ΔH relative to the lowest isomer listed (kcal/mol)
F[C@]12C[C@H]1CCCCCN2	0.0
F[C@]12C[C@@H]1CCCCCN2	8.3

C7H9N3 (±0.5 kcal/mol):

isomer	ΔH relative to the lowest isomer listed (kcal/mol)
Nc1cnc2c(c1)NCC2	2.8
C#Cc1nc(N(C)C)c[nH]1	50.3
C=C(C)c1ccnc(N)n1	0.0

C17H25N3O4 (±0.3 kcal/mol):

isomer	ΔH relative to the lowest isomer listed (kcal/mol)
CO[C@]1(OC(=O)[C@@H]2CCc3cnccc3NC2)CCC[C@@](C)(O)N1	0.9
CO[C@]1(OC(=O)[C@H]2CCc3cnccc3NC2)CCC[C@@](C)(O)N1	0.0
CO[C@]1(OC(=O)[C@H]2CCc3cnccc3NC2)CCC[C@](C)(O)N1	4.3
CO[C@]1(OC(=O)[C@@H]2CCc3cnccc3NC2)CCC[C@](C)(O)N1	0.8

C8H12O4S (±0.2 kcal/mol):

isomer	ΔH relative to the lowest isomer listed (kcal/mol)
CC(=O)C[C@H]1COC(=O)[C@H]1[S@@](C)=O	0.4
CC(=O)C[C@H]1COC(=O)[C@H]1[S@](C)=O	0.5
CC(=O)C[C@H]1COC(=O)[C@@H]1[S@](C)=O	1.2
CC(=O)C[C@H]1COC(=O)[C@@H]1[S@@](C)=O	0.0

C5H12BrN (±0.3 kcal/mol):

isomer	ΔH relative to the lowest isomer listed (kcal/mol)
CC[C@H](Br)N(C)C	6.6
CC(C)(CN)CBr	0.4
C[C@H](CBr)CCN	2.9
CC(C)(Br)CCN	0.0
C[C@H](CN)CCBr	3.7
C[C@H](CBr)N(C)C	15.4
CN(C)CCCBr	14.8
CC(C)[C@H](N)CBr	1.1
CCC[C@H](N)CBr	1.6
C[C@H](Br)CN(C)C	13.1
NCCCCCBr	5.5
C[C@H](Br)CCCN	1.8